# Calculated geometry (gas phase, Å, at the energy minimum)

21
C6H9NO5
H -1.703 -0.655 -3.546
O -3.393 -1.620 -1.698
O -2.415 -0.104 -0.409
C -1.382 -0.766 -2.519
H -1.593 0.421 -0.351
C 1.277 -0.511 -0.554
O -0.340 1.503 0.342
C 1.484 -0.787 0.912
H 2.459 -1.262 1.017
O 0.147 -1.137 -0.984
O 1.960 0.204 -1.228
H 0.145 2.135 2.254
H 0.721 -1.472 1.277
H 0.353 1.967 -0.136
H 1.733 0.337 2.732
C 1.465 0.528 1.692
C -2.477 -0.875 -1.487
H -0.655 0.570 2.095
H 2.226 1.194 1.281
N -0.124 -0.884 -2.359
C 0.112 1.215 1.669

Structure: O=C(O)/C=N\OC(=O)CCCO